Calculated positions (Å) and forces (eV/Å, ±0.009), distorted molecules. Atoms in the order of the SMILES, hydrogens last

N#C/C=C/[C@@H](S)C=O:

Energy above the relaxed shape: 2.66 eV

13
positions, forces
N -2.33 0.29 -3.15 -22.42 3.34 -16.64
C -1.53 0.16 -2.55 23.21 -2.97 17.32
C -0.37 0.12 -1.67 2.77 0.09 -1.14
C -0.38 0.12 -0.34 -3.36 -0.09 0.85
C 0.81 -0.05 0.47 -0.19 1.13 2.21
S 1.05 1.60 1.47 -1.04 -1.45 0.18
C 0.68 -1.17 1.56 3.53 2.29 -1.39
O -0.35 -1.68 1.79 -1.56 -1.25 0.90
H 0.75 0.18 -2.11 -3.03 -0.37 0.41
H -1.40 0.20 0.28 2.30 -0.37 -1.53
H 1.74 -0.07 -0.08 0.51 -0.41 -0.43
H -0.10 1.37 2.20 0.90 0.31 -0.50
H 1.72 -1.33 2.06 -1.62 -0.24 -0.23

CO/C(CF)=N/COC(C)=O:

Energy above the relaxed shape: 6.16 eV

21
positions, forces
C 0.11 -1.22 -2.58 0.55 -5.02 -4.84
O 1.24 -1.45 -1.79 -0.73 2.88 3.44
C 1.30 -0.48 -0.73 -5.28 0.36 -5.02
C 2.35 -0.77 0.22 -9.21 -10.72 0.57
F 3.09 0.11 0.32 10.73 11.49 1.45
N 0.36 0.53 -0.81 5.51 -7.51 -2.76
C 0.62 1.38 0.13 -6.46 6.72 -1.51
O -1.01 1.59 0.58 0.84 -2.17 3.47
C -1.35 0.62 1.57 1.87 -2.45 -0.74
C -2.83 0.88 2.16 3.16 -2.46 -0.12
O -0.63 -0.49 1.84 -3.37 6.02 -1.29
H 0.39 -2.28 -3.42 -1.38 3.13 1.99
H 0.14 -0.38 -3.25 0.31 0.49 0.35
H -0.93 -1.43 -2.27 0.92 0.22 0.91
H 2.76 -1.74 -0.05 0.48 -0.16 -0.26
H 1.81 -0.96 1.17 -0.12 -0.21 0.04
H 0.68 2.43 -0.26 0.55 -0.78 0.43
H 0.98 1.29 1.03 2.75 -1.42 4.56
H -3.42 0.87 1.27 -0.70 0.13 -0.34
H -2.95 -0.12 2.73 -0.36 2.23 -0.42
H -2.87 1.86 2.66 -0.07 -0.76 0.10

N#C[C@@H](Cl)CCC(=O)O:

Energy above the relaxed shape: 0.26 eV

15
positions, forces
N 1.82 -0.27 -2.50 0.07 -0.04 0.01
C 0.87 0.19 -2.03 -0.44 0.21 -0.20
C -0.32 0.72 -1.37 -0.80 0.22 -0.94
Cl -1.61 1.31 -2.74 1.63 -0.75 1.70
C -0.97 -0.32 -0.46 -0.32 0.14 -0.34
C -0.02 -0.85 0.60 0.10 0.05 -0.01
C 0.37 0.19 1.61 0.03 0.00 0.04
O 0.04 1.35 1.58 0.00 0.00 -0.03
O 1.15 -0.32 2.57 -0.02 0.00 -0.03
H -0.05 1.60 -0.80 -0.23 0.20 -0.23
H -1.84 0.14 0.00 0.01 -0.02 0.01
H -1.32 -1.15 -1.08 0.00 -0.01 0.03
H -0.49 -1.68 1.15 -0.03 0.00 -0.02
H 0.89 -1.26 0.17 0.00 0.00 0.01
H 1.37 0.41 3.17 0.00 0.00 0.01

C#CCC#CCF:

Energy above the relaxed shape: 0.16 eV

12
positions, forces
C -2.26 -1.67 1.59 -0.01 0.00 0.00
C -1.11 -1.43 1.35 0.12 -0.05 -0.05
C 0.30 -1.14 1.05 0.99 -1.90 -0.82
C 0.47 -0.07 0.06 0.02 -0.16 0.05
C 0.63 0.80 -0.75 0.00 0.03 -0.01
C 0.80 1.86 -1.74 0.02 -0.01 -0.02
F 2.15 2.08 -1.99 -0.02 0.00 0.00
H -3.27 -1.89 1.81 -0.01 0.01 0.01
H 0.81 -0.86 1.98 0.05 -0.08 -0.04
H 0.83 -2.14 0.65 -1.14 2.16 0.88
H 0.33 1.58 -2.68 0.00 0.00 0.00
H 0.37 2.79 -1.38 -0.01 0.01 0.01

N#C[C@@](O)(Br)CC(F)(F)F:

Energy above the relaxed shape: 0.16 eV

13
positions, forces
N 1.50 2.41 0.34 0.82 3.45 0.33
C 1.27 1.31 0.26 -1.15 -3.99 -0.66
C 0.94 -0.13 0.07 0.74 0.03 -0.62
O 1.08 -0.57 -1.26 0.83 1.02 0.86
Br 2.26 -1.06 1.23 0.02 -0.02 -0.02
C -0.42 -0.54 0.57 -0.72 0.69 -0.77
C -1.59 0.00 -0.27 1.28 0.48 -0.05
F -1.73 -0.57 -1.46 0.01 -0.35 -0.03
F -1.47 1.31 -0.48 0.14 0.23 -0.01
F -2.70 -0.17 0.41 -1.14 -0.39 0.49
H 1.95 -0.22 -1.59 -0.92 -0.43 0.23
H -0.46 -1.61 0.52 -0.08 -0.71 0.11
H -0.60 -0.20 1.58 0.18 -0.01 0.14

Nc1ccc(CNC(=O)CBr)cc1:

Energy above the relaxed shape: 1.33 eV

24
positions, forces
N -0.12 2.54 3.36 0.00 0.00 0.01
C -0.31 1.52 2.43 0.01 -0.05 0.02
C -0.05 0.19 2.75 -0.01 0.03 0.01
C -0.18 -0.81 1.80 0.00 -0.02 -0.02
C -0.57 -0.51 0.50 0.09 0.09 0.06
C -0.68 -1.58 -0.55 -3.07 0.46 0.87
N 0.20 -1.45 -1.60 10.46 -4.41 3.69
C 0.22 -0.85 -2.71 -2.07 1.95 -2.75
O -0.84 -0.35 -3.07 -0.78 1.15 -1.59
C 1.40 -0.72 -3.65 0.08 -0.18 0.29
Br 3.09 -1.46 -3.04 -0.05 -0.03 0.08
C -0.83 0.82 0.17 0.02 -0.01 0.00
C -0.70 1.82 1.12 0.00 0.00 -0.01
H -0.66 3.37 3.19 0.00 0.01 0.00
H -0.21 2.24 4.32 0.00 0.00 -0.01
H 0.26 -0.06 3.76 0.00 0.00 -0.01
H 0.03 -1.83 2.07 0.00 0.00 0.00
H -1.61 -1.49 -1.10 -0.78 -0.06 0.62
H -0.64 -2.57 -0.09 0.21 -0.02 -0.19
H 1.32 -1.78 -1.29 -4.01 1.11 -1.14
H 1.57 0.33 -3.84 -0.05 -0.01 0.04
H 1.15 -1.23 -4.58 -0.05 -0.01 0.05
H -1.14 1.07 -0.84 0.00 0.00 -0.01
H -0.91 2.85 0.85 0.00 0.00 0.00